# Computed reaction thermochemistry (gas phase, 298.15 K, from a machine-learned potential, ±3 kJ/mol)

reaction	type	reaction enthalpy (kJ/mol)	Gibbs energy of reaction (kJ/mol)
CC(C)C1CC(C(=O)O)C(=O)O1 + methylamine (CN) = CNC(=O)C1CC(C(C)C)OC1=O + water (O)	condensation of the acid with methylamine	-42	-40
CC(C)C1CC(C(=O)O)C(=O)O1 = CC(C)C1CCC(=O)O1 + carbon dioxide (O=C=O)	loss of carbon dioxide	-29	-76
CC(C)C1CC(C(=O)O)C(=O)O1 + methane (C) = CC1CC(C(C)C)OC1=O + formic acid (O=CO)	exchange of groups with methane	31	20
CC(C)C1CC(C(=O)O)C(=O)O1 + methanol (CO) = COC(=O)C1CC(C(C)C)OC1=O + water (O)	esterification with methanol	-17	-14
CC(C)C1CC(C(=O)O)C(=O)O1 + chlorine (ClCl) = CC(CCl)C1CC(C(=O)O)C(=O)O1 + hydrogen chloride (Cl)	chlorination of a saturated carbon	-118	-114
CC(C)C1CC(C(=O)O)C(=O)O1 + chlorine (ClCl) = CC(C)C1(Cl)CC(C(=O)O)C(=O)O1 + hydrogen chloride (Cl)	chlorination of a saturated carbon	-132	-128
CC(C)C1CC(C(=O)O)OC1=O + methylamine (CN) = CNC(=O)C1CC(C(C)C)C(=O)O1 + water (O)	condensation of the acid with methylamine	-47	-44
CC(C)C1CC(C(=O)O)OC1=O + methanol (CO) = COC(=O)C1CC(C(C)C)C(=O)O1 + water (O)	esterification with methanol	-23	-17
CC(C)C1CC(C(=O)O)OC1=O = CC(C)C1CCOC1=O + carbon dioxide (O=C=O)	loss of carbon dioxide	-32	-77
CC(C)C1CC(C(=O)O)OC1=O + methane (C) = ethane (CC) + CCC1CC(C(=O)O)OC1=O	exchange of groups with methane	18	14
CC(C)C1CC(C(=O)O)OC1=O + chlorine (ClCl) = CC(C)(Cl)C1CC(C(=O)O)OC1=O + hydrogen chloride (Cl)	chlorination of a saturated carbon	-133	-128
CC(C)C1CC(C(=O)O)OC1=O + chlorine (ClCl) = CC(C)C1CC(Cl)(C(=O)O)OC1=O + hydrogen chloride (Cl)	chlorination of a saturated carbon	-118	-115
CC(C)C1CC(C(=O)O)OC1=O + methane (C) = CC1CC(C(C)C)C(=O)O1 + formic acid (O=CO)	exchange of groups with methane	16	8
CC(C)C1CC(C(N)=O)OC1=O + chlorine (ClCl) = CC(CCl)C1CC(C(N)=O)OC1=O + hydrogen chloride (Cl)	chlorination of a saturated carbon	-119	-115
CC(C)C1CC(C(N)=O)OC1=O + water (O) = CC(C)C1CC(C(=O)O)OC1=O + ammonia (N)	hydrolysis of the C(=O)-N bond	22	22
CC(C)C1CC(C(N)=O)OC1=O + methane (C) = CC1CC(C(N)=O)OC1=O + propane (CCC)	exchange of groups with methane	17	9
CC(C)C1CC(C(N)=O)OC1=O + chlorine (ClCl) = CC(C)C1(Cl)CC(C(N)=O)OC1=O + hydrogen chloride (Cl)	chlorination of a saturated carbon	-118	-113
CC(C)C1CC(C(N)=O)OC1=O + methane (C) = ethane (CC) + CCC1CC(C(N)=O)OC1=O	exchange of groups with methane	16	11
CC(C)C1CC(C2CC2)C(=O)O1 + chlorine (ClCl) = CC(C)C1CC(Cl)(C2CC2)C(=O)O1 + hydrogen chloride (Cl)	chlorination of a saturated carbon	-123	-118
CC(C)C1CC(C2CC2)C(=O)O1 + hydrogen ([H][H]) = CC(C)C1CC(C(C)C)C(=O)O1	opening of the three-membered ring with hydrogen	-160	-126
CC(C)C1CC(C2CC2)C(=O)O1 + hydrogen ([H][H]) = CCCC1CC(C(C)C)OC1=O	opening of the three-membered ring with hydrogen	-153	-119
CC(C)C1CC(C2CC2)C(=O)O1 + methane (C) = CC1CC(C2CC2)C(=O)O1 + propane (CCC)	exchange of groups with methane	19	11
CC(C)C1CC(C2CC2)C(=O)O1 + chlorine (ClCl) = CC(C)C1CC(C2(Cl)CC2)C(=O)O1 + hydrogen chloride (Cl)	chlorination of a saturated carbon	-126	-121
CC(C)C1CC(C2CC2)C(=O)O1 + methane (C) = ethane (CC) + CCC1CC(C2CC2)C(=O)O1	exchange of groups with methane	18	14
CC(C)C1CC(C2CC2)OC1=O + chlorine (ClCl) = CC(C)C1C(=O)OC(C2CC2)C1Cl + hydrogen chloride (Cl)	chlorination of a saturated carbon	-121	-117
CC(C)C1CC(C2CC2)OC1=O + methane (C) = CC1CC(C2CC2)OC1=O + propane (CCC)	exchange of groups with methane	17	9
CC(C)C1CC(C2CC2)OC1=O + hydrogen ([H][H]) = CCCC1CC(C(C)C)C(=O)O1	opening of the three-membered ring with hydrogen	-153	-120
CC(C)C1CC(C2CC2)OC1=O + chlorine (ClCl) = CC(CCl)C1CC(C2CC2)OC1=O + hydrogen chloride (Cl)	chlorination of a saturated carbon	-120	-116
CC(C)C1CC(C2CC2)OC1=O + hydrogen ([H][H]) = CC(C)C1CC(C(C)C)C(=O)O1	opening of the three-membered ring with hydrogen	-160	-125
CC(C)C1CC(C=O)C(=O)O1 + hydrogen peroxide (OO) = CC(C)C1CC(C(=O)O)C(=O)O1 + water (O)	oxidation of the C(=O)-H group with hydrogen peroxide	-370	-362
CC(C)C1CC(C=O)C(=O)O1 + hydrogen cyanide (C#N) = CC(C)C1CC(C(O)C#N)C(=O)O1	addition of hydrogen cyanide to the carbonyl group	-66	-17
CC(C)C1CC(C=O)C(=O)O1 + chlorine (ClCl) = CC(C)C1(Cl)CC(C=O)C(=O)O1 + hydrogen chloride (Cl)	chlorination of a saturated carbon	-135	-131
CC(C)C1CC(C=O)C(=O)O1 + methane (C) = ethane (CC) + CCC1CC(C=O)C(=O)O1	exchange of groups with methane	18	13
CC(C)C1CC(C=O)C(=O)O1 + water (O) = CC(C)C1CC(C(O)O)C(=O)O1	hydration of the carbonyl group	-44	6
CC(C)C1CC(C=O)C(=O)O1 + chlorine (ClCl) = CC(C)C1OC(=O)C(C=O)C1Cl + hydrogen chloride (Cl)	chlorination of a saturated carbon	-115	-111
CC(C)C1CC(C=O)C(=O)O1 + methanol (CO) = COC(O)C1CC(C(C)C)OC1=O	addition of methanol to the carbonyl group	-60	-5
CC(C)C1CC(C=O)C(=O)O1 + hydroxylamine (NO) = CC(C)C1CC(C=NO)C(=O)O1 + water (O)	oxime formation	-55	-48
CC(C)C1CC(C=O)OC1=O + water (O) = CC(C)C1CC(C(O)O)OC1=O	hydration of the carbonyl group	-45	7
CC(C)C1CC(C=O)OC1=O + methane (C) = CC1CC(C=O)OC1=O + propane (CCC)	exchange of groups with methane	18	9
CC(C)C1CC(C=O)OC1=O + chlorine (ClCl) = CC(C)C1CC(Cl)(C=O)OC1=O + hydrogen chloride (Cl)	chlorination of a saturated carbon	-130	-126
CC(C)C1CC(C=O)OC1=O + hydroxylamine (NO) = CC(C)C1CC(C=NO)OC1=O + water (O)	oxime formation	-57	-49
CC(C)C1CC(C=O)OC1=O + hydrogen peroxide (OO) = CC(C)C1CC(C(=O)O)OC1=O + water (O)	oxidation of the C(=O)-H group with hydrogen peroxide	-366	-358
CC(C)C1CC(C=O)OC1=O + methylamine (CN) = CN=CC1CC(C(C)C)C(=O)O1 + water (O)	imine formation with methylamine	-28	-22
CC(C)C1CC(C=O)OC1=O + methanol (CO) = COC(O)C1CC(C(C)C)C(=O)O1	addition of methanol to the carbonyl group	-65	-7
CC(C)C1CC(C=O)OC1=O + hydrogen cyanide (C#N) = CC(C)C1CC(C(O)C#N)OC1=O	addition of hydrogen cyanide to the carbonyl group	-66	-17
CC(C)C1CC(CN)OC1=O + chlorine (ClCl) = CC(C)(Cl)C1CC(CN)OC1=O + hydrogen chloride (Cl)	chlorination of a saturated carbon	-134	-130
CC(C)C1CC(CN)OC1=O + chlorine (ClCl) = CC(C)C1(Cl)CC(CN)OC1=O + hydrogen chloride (Cl)	chlorination of a saturated carbon	-124	-120
CC(C)C1CC(CN)OC1=O + methane (C) = CC1CC(CN)OC1=O + propane (CCC)	exchange of groups with methane	18	9
CC(C)C1CC(CO)OC1=O + chlorine (ClCl) = CC(CCl)C1CC(CO)OC1=O + hydrogen chloride (Cl)	chlorination of a saturated carbon	-115	-112
CC(C)C1CC(CO)OC1=O + methane (C) = ethane (CC) + CCC1CC(CO)OC1=O	exchange of groups with methane	17	12
CC(C)C1CC(CO)OC1=O = C=C1CC(C(C)C)C(=O)O1 + water (O)	loss of water	33	-15
CC(C)C1CC(CO)OC1=O = CC(C)C1CC(C=O)OC1=O + hydrogen ([H][H])	loss of hydrogen from the alcohol	91	52
CC(C)C1CC(CO)OC1=O + chlorine (ClCl) = CC(C)C1CC(C(O)Cl)OC1=O + hydrogen chloride (Cl)	chlorination of a saturated carbon	-136	-132
CC(C)C1CC(CO)OC1=O + methane (C) = CC1CC(C(C)C)C(=O)O1 + methanol (CO)	exchange of groups with methane	26	17
CC(C)C1CC(Cc2ccccc2)OC1=O + methane (C) = CC1CC(C(C)C)C(=O)O1 + toluene (Cc1ccccc1)	exchange of groups with methane	16	0
CC(C)C1CC(Cc2ccccc2)OC1=O + nitric acid (O[N+](=O)[O-]) = CC(C)C1CC(Cc2ccc([N+](=O)[O-])cc2)OC1=O + water (O)	nitration of the aromatic ring with nitric acid	-127	-120
CC(C)C1CC(Cc2ccccc2)OC1=O + chlorine (ClCl) = CC(C)C1C(=O)OC(Cc2ccccc2)C1Cl + hydrogen chloride (Cl)	chlorination of a saturated carbon	-123	-120
CC(C)C1CC(Cc2ccccc2)OC1=O + chlorine (ClCl) = CC(C)C1CC(Cc2ccc(Cl)cc2)OC1=O + hydrogen chloride (Cl)	chlorination of the aromatic ring	-122	-120
CC(C)C1CC(Cc2ccccc2)OC1=O + chlorine (ClCl) = CC(C)C1CC(Cc2cccc(Cl)c2)OC1=O + hydrogen chloride (Cl)	chlorination of the aromatic ring	-123	-120
CC(C)C1CC(Cc2ccccc2)OC1=O + chlorine (ClCl) = CC(CCl)C1CC(Cc2ccccc2)OC1=O + hydrogen chloride (Cl)	chlorination of a saturated carbon	-117	-115
CC(C)C1CC(Cc2ccccc2)OC1=O + nitric acid (O[N+](=O)[O-]) = CC(C)C1CC(Cc2ccccc2[N+](=O)[O-])OC1=O + water (O)	nitration of the aromatic ring with nitric acid	-118	-110
CC(C)C1CC(Cl)OC1=O + chlorine (ClCl) = CC(C)C1C(=O)OC(Cl)C1Cl + hydrogen chloride (Cl)	chlorination of a saturated carbon	-115	-110
CC(C)C1CC(Cl)OC1=O + chlorine (ClCl) = CC(C)(Cl)C1CC(Cl)OC1=O + hydrogen chloride (Cl)	chlorination of a saturated carbon	-134	-129
CC(C)C1CC(Cl)OC1=O + methane (C) = CC1CC(Cl)OC1=O + propane (CCC)	exchange of groups with methane	18	10
CC(C)C1CC(Cl)OC1=O = CC(C)C1C=COC1=O + hydrogen chloride (Cl)	loss of hydrogen chloride	65	19
CC(C)C1CC(Cl)OC1=O + water (O) = CC(C)C1CC(O)OC1=O + hydrogen chloride (Cl)	exchange of chlorine for hydroxyl	-7	-5
CC(C)C1CC(Cl)OC1=O + methane (C) = ethane (CC) + CCC1CC(Cl)OC1=O	exchange of groups with methane	17	12
CC(C)C1CC(N(C)C)C(=O)O1 + chlorine (ClCl) = CC(CCl)C1CC(N(C)C)C(=O)O1 + hydrogen chloride (Cl)	chlorination of a saturated carbon	-119	-116
CC(C)C1CC(N(C)C)C(=O)O1 + methane (C) = CC1CC(N(C)C)C(=O)O1 + propane (CCC)	exchange of groups with methane	19	11
CC(C)C1CC(N(C)C)C(=O)O1 + chlorine (ClCl) = CC(C)C1CC(Cl)(N(C)C)C(=O)O1 + hydrogen chloride (Cl)	chlorination of a saturated carbon	-144	-140